**Geometry and vibrations (computed, isolated molecules, Å, at the energy minimum)**

**OCC/C=C/C=C\C=C/F, C8H11FO**

21
OCC/C=C/C=C\C=C/F
O 1.466 -2.557 -0.432
C 0.439 -2.786 0.520
C -0.948 -2.617 -0.068
C -1.283 -1.218 -0.494
C -0.593 -0.109 -0.182
C -0.995 1.212 -0.626
C -0.347 2.369 -0.372
C 0.879 2.495 0.389
C 1.489 3.655 0.632
F 0.996 4.819 0.183
H 1.275 -1.728 -0.876
H 0.572 -3.812 0.857
H 0.566 -2.137 1.392
H -1.046 -3.284 -0.928
H -1.689 -2.953 0.665
H -2.172 -1.105 -1.107
H 0.294 -0.187 0.435
H -1.903 1.258 -1.215
H -0.764 3.287 -0.763
H 1.363 1.620 0.797
H 2.402 3.779 1.192

Vibrational wavenumbers, cm⁻¹: 43, 53, 72, 121, 169, 187, 211, 256, 311, 344, 364, 415, 538, 568, 610, 744, 756, 789, 833, 882, 915, 918, 977, 983, 1011, 1021, 1073, 1094, 1115, 1172, 1210, 1243, 1251, 1272, 1313, 1342, 1372, 1384, 1400, 1436, 1467, 1472, 1529, 1623, 1692, 1702, 3008, 3021, 3066, 3107, 3140, 3157, 3165, 3194, 3206, 3238, 3825
Zero-point energy: 457 kJ/mol
Entropy at 298.15 K (vibrations below 60 cm^-1 counted as 60): 436.9 J/(mol K)
Rotational constants (GHz): 2.959, 0.448, 0.403

**CP(C)[C@H]1[C@H](N)[C@H](Cl)C[C@H]1Cl, C7H14Cl2NP**

25
CP(C)[C@H]1[C@H](N)[C@H](Cl)C[C@H]1Cl
C -1.567 1.473 -1.424
P -0.227 0.333 -1.951
C 1.150 1.547 -2.052
C 0.233 -0.520 -0.363
C -0.076 0.114 0.998
N 0.536 1.406 1.206
C 0.270 -1.024 1.985
Cl 2.030 -1.003 2.365
C -0.101 -2.321 1.254
C -0.355 -1.922 -0.210
Cl -2.132 -1.909 -0.534
H -2.470 0.911 -1.196
H -1.783 2.135 -2.263
H -1.270 2.074 -0.565
H 2.093 1.018 -2.196
H 0.988 2.177 -2.927
H 1.211 2.172 -1.163
H 1.321 -0.658 -0.425
H -1.160 0.243 1.065
H 0.214 1.810 2.077
H 1.540 1.300 1.292
H -0.223 -0.911 2.945
H 0.713 -3.040 1.315
H -0.984 -2.779 1.692
H 0.049 -2.628 -0.926

Vibrational wavenumbers, cm⁻¹: 39, 74, 90, 143, 173, 193, 217, 219, 235, 241, 254, 271, 298, 327, 403, 436, 536, 595, 635, 650, 691, 725, 733, 802, 838, 879, 895, 909, 934, 946, 962, 975, 1029, 1059, 1074, 1149, 1172, 1208, 1223, 1249, 1262, 1294, 1303, 1308, 1312, 1324, 1339, 1351, 1432, 1465, 1477, 1480, 1483, 1493, 1666, 3000, 3033, 3036, 3040, 3083, 3118, 3120, 3121, 3134, 3135, 3142, 3142, 3490, 3574
Zero-point energy: 542 kJ/mol
Entropy at 298.15 K (vibrations below 60 cm^-1 counted as 60): 473.6 J/(mol K)
Rotational constants (GHz): 0.894, 0.596, 0.426

**Oc1cc2ccccc2cc1Oc1cccnc1, C15H11NO2**

29
Oc1cc2ccccc2cc1Oc1cccnc1
O -0.017 0.291 -3.371
C 0.544 0.282 -2.137
C 1.779 0.831 -1.927
C 2.357 0.821 -0.634
C 3.633 1.385 -0.386
C 4.178 1.362 0.872
C 3.472 0.775 1.944
C 2.234 0.223 1.733
C 1.648 0.233 0.445
C 0.372 -0.337 0.205
C -0.160 -0.301 -1.052
O -1.372 -0.853 -1.413
C -2.364 -0.942 -0.460
C -2.746 0.140 0.320
C -3.807 -0.046 1.193
C -4.434 -1.287 1.240
N -4.070 -2.324 0.485
C -3.044 -2.147 -0.349
H -0.870 -0.151 -3.306
H 2.307 1.275 -2.759
H 4.173 1.833 -1.210
H 5.153 1.795 1.047
H 3.909 0.761 2.932
H 1.688 -0.229 2.551
H -0.173 -0.795 1.019
H -2.228 1.085 0.244
H -4.149 0.761 1.824
H -5.265 -1.456 1.913
H -2.745 -2.986 -0.963

Vibrational wavenumbers, cm⁻¹: 12, 34, 60, 120, 129, 200, 244, 271, 296, 327, 363, 416, 428, 435, 464, 473, 484, 509, 552, 564, 615, 627, 649, 692, 711, 722, 757, 766, 768, 817, 846, 854, 882, 887, 890, 932, 934, 964, 969, 993, 1000, 1039, 1039, 1058, 1119, 1131, 1160, 1173, 1190, 1212, 1224, 1255, 1272, 1280, 1289, 1307, 1353, 1384, 1402, 1447, 1461, 1494, 1511, 1517, 1560, 1625, 1632, 1637, 1656, 1690, 3173, 3177, 3182, 3185, 3191, 3193, 3197, 3200, 3206, 3214, 3790
Zero-point energy: 589 kJ/mol
Entropy at 298.15 K (vibrations below 60 cm^-1 counted as 60): 485.8 J/(mol K)
Rotational constants (GHz): 0.867, 0.247, 0.205

**Sc1nnn(C[C@]23CCCC[C@@H]2N[C@@H]2SCNC[C@H]23)n1, C12H20N6S2**

40
Sc1nnn(C[C@]23CCCC[C@@H]2N[C@@H]2SCNC[C@H]23)n1
S 5.239 -1.501 -0.946
C 3.774 -0.591 -1.187
N 3.714 0.753 -1.305
N 2.441 1.034 -1.479
N 1.797 -0.113 -1.459
C 0.351 -0.220 -1.574
C -0.333 -0.288 -0.196
C 0.004 -1.591 0.527
C -0.518 -2.788 -0.284
C -1.990 -2.671 -0.711
C -2.366 -1.316 -1.335
C -1.863 -0.261 -0.377
N -2.140 1.158 -0.610
C -1.468 1.718 0.557
S -1.337 3.511 0.673
C -0.407 3.370 2.266
N 0.792 2.573 2.252
C 0.602 1.174 1.859
C -0.078 1.078 0.503
N 2.584 -1.171 -1.280
H 6.004 -0.405 -0.943
H 0.168 -1.101 -2.179
H 0.009 0.663 -2.108
H 1.076 -1.701 0.686
H -0.471 -1.575 1.511
H -0.396 -3.698 0.305
H 0.114 -2.921 -1.164
H -2.231 -3.482 -1.400
H -2.621 -2.814 0.170
H -3.450 -1.253 -1.444
H -1.941 -1.193 -2.331
H -2.270 -0.542 0.611
H -3.134 1.356 -0.590
H -1.971 1.392 1.482
H -1.097 2.954 3.001
H -0.166 4.390 2.552
H 1.478 3.000 1.642
H 0.006 0.681 2.632
H 1.581 0.696 1.847
H 0.514 1.696 -0.173

Vibrational wavenumbers, cm⁻¹: 17, 46, 60, 76, 103, 147, 159, 183, 191, 193, 223, 266, 282, 304, 318, 332, 343, 364, 384, 425, 430, 465, 472, 485, 514, 527, 574, 602, 640, 657, 698, 740, 750, 785, 802, 826, 834, 852, 864, 885, 916, 930, 942, 947, 952, 970, 985, 1022, 1036, 1073, 1077, 1084, 1099, 1104, 1120, 1130, 1135, 1159, 1166, 1180, 1188, 1200, 1216, 1239, 1256, 1270, 1289, 1294, 1305, 1320, 1331, 1334, 1352, 1353, 1364, 1371, 1376, 1379, 1385, 1393, 1395, 1406, 1422, 1435, 1452, 1459, 1468, 1487, 1490, 1495, 1500, 1510, 1520, 1523, 2719, 2896, 2911, 3027, 3029, 3036, 3046, 3048, 3054, 3062, 3080, 3087, 3090, 3094, 3097, 3108, 3134, 3174, 3513, 3523
Zero-point energy: 881 kJ/mol
Entropy at 298.15 K (vibrations below 60 cm^-1 counted as 60): 560.3 J/(mol K)
Rotational constants (GHz): 0.391, 0.220, 0.162

**N[C@H]1C[C@H](NS(=O)(=O)c2ccccn2)CC[C@H]1Sc1nnsc1Cl, C13H16ClN5O2S3**

40
N[C@H]1C[C@H](NS(=O)(=O)c2ccccn2)CC[C@H]1Sc1nnsc1Cl
N 1.097 1.318 -0.573
C 0.453 1.343 0.735
C -0.847 0.542 0.686
C -0.583 -0.950 0.550
N -1.869 -1.666 0.524
S -2.018 -2.904 -0.515
O -0.895 -3.768 -0.338
O -3.354 -3.384 -0.414
C -1.827 -2.163 -2.130
C -1.136 -2.843 -3.124
C -1.053 -2.235 -4.370
C -1.645 -0.993 -4.550
C -2.302 -0.400 -3.477
N -2.401 -0.972 -2.275
C 0.284 -1.459 1.693
C 1.593 -0.677 1.775
C 1.302 0.815 1.908
S 2.899 1.674 2.055
C 2.368 3.237 2.626
N 1.108 3.465 3.101
N 0.902 4.676 3.501
S 2.266 5.630 3.332
C 3.168 4.356 2.676
Cl 4.787 4.465 2.173
H 1.932 1.891 -0.555
H 1.398 0.384 -0.819
H 0.201 2.382 0.945
H -1.449 0.891 -0.154
H -1.408 0.713 1.610
H -0.062 -1.132 -0.397
H -2.678 -1.061 0.447
H -0.684 -3.800 -2.912
H -0.529 -2.721 -5.182
H -1.596 -0.482 -5.501
H -2.764 0.572 -3.580
H 0.476 -2.523 1.559
H -0.276 -1.340 2.623
H 2.182 -1.017 2.627
H 2.198 -0.863 0.882
H 0.762 0.996 2.838

Vibrational wavenumbers, cm⁻¹: 10, 16, 24, 32, 37, 54, 82, 95, 120, 146, 151, 164, 187, 218, 223, 244, 253, 264, 278, 294, 304, 333, 357, 366, 381, 407, 416, 445, 458, 496, 519, 525, 529, 538, 569, 597, 623, 632, 644, 671, 674, 754, 755, 765, 789, 809, 828, 849, 876, 897, 916, 919, 940, 955, 988, 998, 1009, 1019, 1020, 1054, 1063, 1082, 1085, 1106, 1109, 1111, 1148, 1157, 1166, 1194, 1209, 1218, 1244, 1249, 1258, 1261, 1280, 1306, 1316, 1318, 1333, 1340, 1361, 1376, 1388, 1398, 1422, 1430, 1456, 1464, 1465, 1486, 1492, 1500, 1507, 1616, 1628, 1669, 3002, 3025, 3030, 3043, 3072, 3079, 3093, 3096, 3110, 3185, 3198, 3215, 3223, 3497, 3552, 3579
Zero-point energy: 788 kJ/mol
Entropy at 298.15 K (vibrations below 60 cm^-1 counted as 60): 664.5 J/(mol K)
Rotational constants (GHz): 0.410, 0.071, 0.069